Reaction energies, calculated (isolated molecules, 298.15 K, from a machine-learned potential, ±0.8 kcal/mol)

| reaction | type | reaction enthalpy (kcal/mol) |
| --- | --- | --- |
| CC(=O)NCN(C)C(=O)CC(C)C + ClCl → CC(=O)NCN(C)C(=O)C(Cl)C(C)C + Cl | chlorination of a saturated carbon | -26.8 |
| CC(=O)NCN(C)C(=O)CC(C)C + C → CC(=O)NCN(C)C=O + CCC(C)C | exchange of groups with methane | 7.8 |
| CC(=O)NCN(C)C(=O)CC(C)C + O → CC(C)CC(=O)O + CNCNC(C)=O | hydrolysis of the C(=O)-N bond | 7.7 |
| CC(=O)NCN(C)C(=O)CC(C)C + ClCl → CC(=O)NC(Cl)N(C)C(=O)CC(C)C + Cl | chlorination of a saturated carbon | -28.7 |
| CC(=O)NCN(C)C(=O)CC(C)C + C → CC + CC(C)CC(=O)N(C)CNC=O | exchange of groups with methane | 9.1 |
| CC(=O)NCN(C)C(=O)CC(C)C + O → CC(=O)O + CC(C)CC(=O)N(C)CN | hydrolysis of the C(=O)-N bond | 7.2 |